Bond strengths (calculated, isolated molecules, 298.15 K, from a machine-learned potential, ±1.9 kJ/mol)

N#CC1COC(N)C1

bond	radicals formed	bond dissociation enthalpy (kJ/mol)
C-C	[C]#N + NC1C[CH]CO1	492.5
N-H	N#CC1COC([NH])C1 + hydrogen atom, [H]	431.2
C-H	N#CC1[CH]C(N)OC1 + hydrogen atom, [H]	418.4
C-H	N#CC1CO[C](N)C1 + hydrogen atom, [H]	394.2
C-H	N#CC1[CH]OC(N)C1 + hydrogen atom, [H]	392.9
C-H	N#C[C]1COC(N)C1 + hydrogen atom, [H]	374.8
C-N	N#CC1C[CH]OC1 + amino radical, [NH2]	369.5

COC(=O)CCCC(C)(C)C

bond	radicals formed	bond dissociation enthalpy (kJ/mol)
C-H	[CH2]C(C)(C)CCCC(=O)OC + hydrogen atom, [H]	426.0
C-O	methoxy radical, C[O] + CC(C)(C)CCC[C]=O	419.7
C-H	COC(=O)CC[CH]C(C)(C)C + hydrogen atom, [H]	416.8
C-H	[CH2]OC(=O)CCCC(C)(C)C + hydrogen atom, [H]	415.5
C-H	COC(=O)C[CH]CC(C)(C)C + hydrogen atom, [H]	413.5
C-C	CO[C]=O + [CH2]CCC(C)(C)C	394.3
C-H	COC(=O)[CH]CCC(C)(C)C + hydrogen atom, [H]	393.1
C-C	[CH2]CC(=O)OC + [CH2]C(C)(C)C	373.4
C-O	methyl radical, [CH3] + CC(C)(C)CCCC([O])=O	365.7
C-C	COC(=O)CCC[C](C)C + methyl radical, [CH3]	363.3
C-C	[CH2]CCC(=O)OC + tert-butyl radical, C[C](C)C	361.3
C-C	[CH2]C(=O)OC + [CH2]CC(C)(C)C	357.8

CN=NCC(F)F

bond	radicals formed	bond dissociation enthalpy (kJ/mol)
C-F	CN=NC[CH]F + fluorine atom, [F]	503.9
C-H	CN=NC[C](F)F + hydrogen atom, [H]	426.4
C-H	[CH2]N=NCC(F)F + hydrogen atom, [H]	372.2
C-H	CN=N[CH]C(F)F + hydrogen atom, [H]	371.8
C-C	[CH2]N=NC + F[CH]F	343.1
C-N	methyl radical, [CH3] + [N]=NCC(F)F	231.1
C-N	CN=[N] + [CH2]C(F)F	227.3